# Acidities of CC(=O)NC1CCCC(S)C1, calculated (gas phase, 298.15 K, machine-learned potential, ±0.5 kcal/mol)

ion formed               atom  deprotonation enthalpy (kcal/mol)
CC(=O)NC1CCCC([S-])C1    S     345.9
CC(=O)[N-]C1CCCC(S)C1    N     353.8
[CH2-]C(=O)NC1CCCC(S)C1  C     373.4